**Computed geometry (isolated molecules, Å, at the energy minimum)**

33
C11H21N
H -0.0139 0.1392 -1.9493
H 3.0014 1.7690 2.0680
C -2.2573 0.0788 -0.4825
H 0.4701 -3.4856 -1.4294
C 0.1810 -0.2498 -0.9362
H -1.6931 -1.7169 -2.4326
H 1.5169 0.0378 3.0708
C -1.1267 -0.9309 -0.5137
C -0.5065 1.8416 -0.0301
C -1.2202 -2.0775 -1.5168
H 2.0341 -1.1842 -1.6446
H -0.6598 2.2965 -1.0160
C -1.8487 1.2446 0.4166
H 0.0684 0.9540 2.6692
C 1.1295 -1.4297 -1.0898
H -2.6044 2.0327 0.3922
H -3.1923 -0.3705 -0.1420
C 0.7705 0.2085 2.2937
H 2.7371 2.3274 0.4065
H 2.1804 -0.0567 0.7143
H -0.9885 -1.3425 0.4920
C 0.2525 -2.4847 -1.7975
C 2.2454 1.9695 1.3087
H 1.6053 2.7647 1.6917
C 1.4539 0.6993 1.0131
H -1.8210 -2.9087 -1.1510
H -1.7804 0.8956 1.4485
H 0.2290 -0.7226 2.1356
H -0.2128 2.6464 0.6420
H 1.4285 -1.7994 -0.1075
H 0.4497 -2.4907 -2.8685
H -2.4281 0.4456 -1.5010
N 0.6000 0.8989 -0.1544

Structure: CC(C)N1CCC[C@H]2CCC[C@@H]21

8
C2H3NOS
H 1.4275 -0.6458 0.8498
S 0.0151 -0.5828 -1.1040
H -0.1886 -1.3373 1.1774
C -0.5129 0.9317 -0.5933
H 0.9959 -2.2488 0.2162
O -1.4015 3.1296 -0.4516
N -0.9568 2.0108 -0.5539
C 0.6211 -1.2575 0.4596

Structure: CSC#[N+][O-]

17
C8H6BrFO
C -0.5220 -0.7593 2.0994
O -2.0918 1.3241 -1.1449
F 0.4532 -0.1395 -2.9213
H -2.1673 0.0595 0.9762
H 0.4397 1.8311 -2.5090
H 1.2814 -1.4878 3.0060
C -0.9862 0.8364 -1.2505
Br -1.5831 -1.2108 3.5936
C -0.3190 0.1544 -0.1073
C 1.6241 -0.6995 1.0323
C 1.0489 -0.1170 -0.0915
H 2.6846 -0.9041 1.0511
H -0.9994 1.1940 -3.3435
C -0.2582 0.9941 -2.5750
C -1.1113 -0.1655 0.9982
C 0.8429 -1.0283 2.1327
H 1.6634 0.1182 -0.9466

Structure: O=C(CF)c1cccc(Br)c1

38
C12H19N4O2P
H 2.9279 2.1028 1.9511
H -4.8328 -2.4581 2.4731
H -0.8542 1.2280 0.1908
H -4.8201 -2.7676 0.7342
C 2.6120 -1.1002 -1.1178
H -2.5842 -1.4645 2.3461
C 2.7056 4.0512 -0.2321
H 2.3627 4.9249 0.3205
C 0.4784 0.0026 -1.6606
C -2.2758 -1.7455 0.2569
H -0.1376 -2.4619 -2.7145
C 1.8646 2.2669 1.7711
H -2.0062 0.6271 1.2569
H 3.7048 3.7804 0.1113
H 2.7462 4.3012 -1.2892
O -3.5681 -3.9207 1.9117
H 1.3042 1.3816 2.0699
H 0.0706 1.0152 -1.6685
H 0.7893 -0.2136 -2.6803
C -4.1910 -2.6901 1.6248
N -1.6007 -3.1405 -1.4706
C -1.3597 -0.7350 -0.1069
P 1.5139 2.6868 0.0183
N -2.3659 -2.8909 -0.4067
H 1.5284 3.0942 2.3956
H 3.4339 1.1993 -0.2264
O 2.7531 1.7144 -2.1160
H 3.3908 1.1036 -2.4978
H -3.0956 -4.1523 1.1026
C -3.1886 -1.5597 1.4388
C -0.7351 -2.2093 -1.8473
N -1.2345 0.4131 0.6494
H -3.7429 -0.6210 1.3218
N 3.3558 -1.9076 -1.4833
C 2.4959 1.3193 -0.7809
C 1.7145 -0.0066 -0.7323
C -0.5548 -0.9828 -1.2108
H 1.3950 -0.1848 0.2976

Structure: CP(C)[C@H](O)[C@H](C#N)Cc1cnnc(CCO)c1N